**Isomers (calculated, isolated molecules, 298.15 K)**

C12H18F2N4O5 (±0.3 kcal/mol)

isomer: enthalpy above the lowest of these (kcal/mol)
- CO[C@]12CC[C@H](F)[C@@H](C=O)[C@](NN)(C(C)=O)[C@]1(F)[C@H]([N+](=O)[O-])N2: 10.5
- CO[C@]12CC[C@H](F)[C@H](C=O)[C@](NN)(C(C)=O)[C@]1(F)[C@@H]([N+](=O)[O-])N2: 5.8
- CO[C@]12CC[C@H](F)[C@H](C=O)[C@](NN)(C(C)=O)[C@@]1(F)[C@H]([N+](=O)[O-])N2: 4.7
- CO[C@]12CC[C@H](F)[C@H](C=O)[C@@](NN)(C(C)=O)[C@@]1(F)[C@H]([N+](=O)[O-])N2: 0.0

C5H8O3S (±0.19 kcal/mol)

- CS(=O)(=O)/C=C\[C@H]1CO1: 2.2
- CS(=O)(=O)/C=C/[C@H]1CO1: 0.0

C16H21N3O2 (±0.9 kcal/mol)

- COc1c(C)cc2cncnc2c1/C=C/C(C)(C)CNO: 56.8
- CC(C)(C)ON[C@H]1C[C@H]2[C@@H](O1)c1ncccc1C[C@H]2C#N: 42.9
- O=C(N/C=C\c1ncccc1/C=N/O)C1CCCCCC1: 36.5
- O=C(Nc1cccc2c1NCC2)[C@H]1CC[C@H]2NCOC[C@H]21: 0.0